**Conformers, calculated (gas phase, atoms numbered as in the SMILES, hydrogens last, from a machine-learned potential, ±0.4 kJ/mol)**

**CO[C@@H]1[C@@H](C(N)=O)S[C@H](N)[C@@](N)(/C=N/O)[C@@H]1N/C=N\O**

conformer: shape | relative energy (kJ/mol)
1: C1-O2-C3-C4 -138°; C3-C4-C5-N6 -157°; C4-C5-N6-H26 -13°; S8-C9-N10-H29 55°; C9-C11-N12-H31 -176°; O2 on C3 equatorial; C5 on C4 equatorial; N10 on C9 axial; N12 on C11 equatorial; C13 on C11 axial; N17 on C16 axial | 0.0
2: C1-O2-C3-C4 -154°; C3-C4-C5-N6 -87°; C4-C5-N6-H26 168°; S8-C9-N10-H29 -48°; C9-C11-N12-H31 47° | 6.6
3: C1-O2-C3-C4 -72°; C3-C4-C5-N6 -147°; C4-C5-N6-H26 -15°; S8-C9-N10-H29 53°; C9-C11-N12-H31 43° | 17.6
4: C1-O2-C3-C4 -78°; C3-C4-C5-N6 176°; C4-C5-N6-H26 -177°; S8-C9-N10-H29 136°; C9-C11-N12-H31 176°; hydrogen bond N10-H···O2 2.26 Å | 20.0

**CO[C@@H]1[C@@H](C(N)=O)S[C@H](N)[C@@](N)(/C=N/O)[C@H]1N/C=N\O**

1: C1-O2-C3-C4 -124°; C3-C4-C5-N6 -157°; C4-C5-N6-H26 -11°; S8-C9-N10-H29 -173°; C9-C11-N12-H31 -166°; O2 on C3 equatorial; C5 on C4 equatorial; N10 on C9 axial; N12 on C11 equatorial; C13 on C11 axial; N17 on C16 equatorial | 0.0
2: C1-O2-C3-C4 -148°; C3-C4-C5-N6 -174°; C4-C5-N6-H26 -15°; S8-C9-N10-H29 52°; C9-C11-N12-H31 -134°; hydrogen bond N12-H···O2 2.16 Å; hydrogen bond N12-H···N14 2.15 Å | 8.4
3: C1-O2-C3-C4 -84°; C3-C4-C5-N6 157°; C4-C5-N6-H26 179°; S8-C9-N10-H29 -128°; C9-C11-N12-H31 -60° | 14.5
4: C1-O2-C3-C4 -77°; C3-C4-C5-N6 -146°; C4-C5-N6-H26 -15°; S8-C9-N10-H29 -168°; C9-C11-N12-H31 75° | 15.5

**CC(C)(C)c1ncc(C(=O)O)cn1**

1: C1-C2-C5-N6 -152°; C7-C8-C9-O10 0°; C8-C9-O11-H24 -180° | 0.0
2: C1-C2-C5-N6 61°; C7-C8-C9-O10 -3°; C8-C9-O11-H24 -1° | 26.7

**CC[C@@]1([N+](=O)[O-])[C@@H](F)CO[C@H]1[C@@H](O)c1nnno1**

1: C1-C2-C3-N4 -59°; C2-C3-N4-O5 121°; O10-C11-C12-O13 -59°; C11-C12-O13-H29 50°; C11-C12-C14-N15 112° | 0.0
2: C1-C2-C3-N4 -60°; C2-C3-N4-O5 118°; O10-C11-C12-O13 -165°; C11-C12-O13-H29 84°; C11-C12-C14-N15 -88° | 0.2
3: C1-C2-C3-N4 -59°; C2-C3-N4-O5 123°; O10-C11-C12-O13 -61°; C11-C12-O13-H29 59°; C11-C12-C14-N15 -74° | 2.8
4: C1-C2-C3-N4 56°; C2-C3-N4-O5 64°; O10-C11-C12-O13 -59°; C11-C12-O13-H29 51°; C11-C12-C14-N15 111° | 5.7
5: C1-C2-C3-N4 -63°; C2-C3-N4-O5 119°; O10-C11-C12-O13 63°; C11-C12-O13-H29 -46°; C11-C12-C14-N15 53° | 7.0

**CC[C@@]1([N+](=O)[O-])[C@H](F)CO[C@@H]1[C@@H](O)c1nnno1**

1: C1-C2-C3-N4 -66°; C2-C3-N4-O5 160°; O10-C11-C12-O13 -51°; C11-C12-O13-H29 43°; C11-C12-C14-N15 66°; hydrogen bond O13-H···O10 2.24 Å | 0.0
2: C1-C2-C3-N4 -67°; C2-C3-N4-O5 158°; O10-C11-C12-O13 51°; C11-C12-O13-H29 -50°; C11-C12-C14-N15 -29°; hydrogen bond O13-H···O10 2.14 Å | 1.5
3: C1-C2-C3-N4 54°; C2-C3-N4-O5 75°; O10-C11-C12-O13 156°; C11-C12-O13-H29 68°; C11-C12-C14-N15 -101°; hydrogen bond O13-H···O6 1.92 Å | 2.3
4: C1-C2-C3-N4 -65°; C2-C3-N4-O5 158°; O10-C11-C12-O13 -52°; C11-C12-O13-H29 55°; C11-C12-C14-N15 -114° | 3.4
5: C1-C2-C3-N4 174°; C2-C3-N4-O5 172°; O10-C11-C12-O13 51°; C11-C12-O13-H29 -52°; C11-C12-C14-N15 -18°; hydrogen bond O13-H···O10 2.15 Å | 4.2

**NC(=O)CO**

1: H6-N1-C2-O3 3°; N1-C2-C4-O5 -179°; C2-C4-O5-H10 0°; hydrogen bond O5-H···O3 1.99 Å | 0.0
2: H6-N1-C2-O3 6°; N1-C2-C4-O5 -8°; C2-C4-O5-H10 -86° | 3.8

10
NC(=O)CO conformer 1, 0.0 kJ/mol
N 1.22 0.89 -0.46
C 0.29 -0.09 -0.49
O 0.20 -0.90 -1.39
C -0.66 -0.15 0.70
O -1.54 -1.22 0.54
H 1.83 1.00 -1.24
H 1.23 1.58 0.27
H -0.07 -0.27 1.61
H -1.20 0.79 0.77
H -1.30 -1.63 -0.30

10
NC(=O)CO conformer 2, 3.8 kJ/mol
N -1.31 -0.52 -0.28
C -0.17 -0.06 -0.83
O -0.01 0.13 -2.02
C 0.96 0.22 0.15
O 0.58 0.14 1.51
H -2.05 -0.81 -0.89
H -1.32 -0.76 0.70
H 1.73 -0.53 -0.02
H 1.38 1.19 -0.10
H 0.22 0.99 1.78